# Calculated bonds broken and formed (gas phase, 298.15 K, bond dissociation enthalpies in kJ/mol, from a machine-learned potential, ±2 kJ/mol)

O=C(CS)NC[SiH3] + ClCl -> O=C(NC[SiH3])C(S)Cl + Cl
Broken: C-H in O=C(CS)NC[SiH3] 372.2, Cl-Cl in ClCl 242.0
Formed: C-Cl in O=C(NC[SiH3])C(S)Cl 289.1, H-Cl in Cl 431.1
ΔH = 614.2 - 720.2 = -106.0 kJ/mol

O=C(C[N+](=O)[O-])NCF + OO -> O=C(C[N+](=O)[O-])NO + OCF
Broken: N-C in O=C(C[N+](=O)[O-])NCF 431.5, O-O in OO 209.5
Formed: N-O in O=C(C[N+](=O)[O-])NO 299.5, C-O in OCF 431.5
ΔH = 641.0 - 731.0 = -90.0 kJ/mol

O=C(O)CNC(=O)CO + C -> CO + O=CCNC(=O)CO
Broken: O-C in O=C(O)CNC(=O)CO 464.5, C-H in C 438.0
Formed: O-C in CO 384.1, C-H in O=CCNC(=O)CO 383.9
ΔH = 902.5 - 768.0 = 134.5 kJ/mol